Geometry, computed (isolated molecules, Å, at the energy minimum)

FC[C@@H]1O[C@@H]1F, C3H4F2O

10
FC[C@@H]1O[C@@H]1F C3H4F2O
C 0.6410 -0.9425 0.7345
C -0.4162 -0.3907 -0.0964
H -1.3014 1.5142 -0.4848
H 0.4344 1.5778 -0.0854
O -0.5223 -0.5039 1.3458
F 1.7368 -0.1929 0.9846
H 0.8696 -1.9964 0.8082
C -0.3397 1.0174 -0.6022
F -0.0382 0.9750 -1.9528
H -1.0641 -1.0581 -0.6515

Rotational constants (GHz): 6.702, 2.522, 2.094

C[C@@H](CCCCc1cccnc1)OB(O)c1nncs1, C13H18BN3O2S

38
C[C@@H](CCCCc1cccnc1)OB(O)c1nncs1 C13H18BN3O2S
O 1.8130 -1.1706 1.1141
B 2.8843 -0.3893 1.3470
C -2.8187 1.4365 -2.8644
C 0.1127 -1.8966 -0.3929
H -2.0330 1.5536 -3.6034
H -1.0773 2.1265 -0.0390
H 3.3935 -2.9648 -0.0959
C 3.0218 1.0873 4.9831
C -0.2193 0.5101 -1.1766
C 3.0442 0.2497 2.7719
C -4.8370 1.1573 -1.0862
N 4.0648 1.5019 4.3211
C -3.5553 1.3959 -0.6063
H -6.0122 0.8810 -2.8666
H -0.6467 2.5575 -1.6841
N 4.0711 1.0158 3.0464
H -1.7244 -0.8036 -0.3891
C -1.0862 1.7688 -1.0709
H -3.3699 1.4732 0.4575
H -0.0456 -2.2958 -1.3983
H 0.8160 0.7880 -0.9675
C -2.5063 1.5397 -1.5075
H -0.5653 -0.2452 0.8018
H 2.1588 -3.5689 -1.2054
H -0.2672 -2.6413 0.3104
N -4.0394 1.2053 -3.3471
C -0.6645 -0.5953 -0.2284
H 2.8410 1.3666 6.0082
C 2.3222 -3.0960 -0.2375
H 4.4993 0.4610 0.7580
H 1.9404 -3.7560 0.5406
H -5.6740 1.0441 -0.4126
H -0.2447 0.1433 -2.2072
S 1.9671 0.0696 4.0994
H 2.0352 -1.0928 -0.9324
O 3.8201 -0.1218 0.4021
C -5.0276 1.0676 -2.4584
C 1.6090 -1.7622 -0.1839

Rotational constants (GHz): 0.532, 0.124, 0.111

O=[N+]([O-])CNS(=O)(=O)CC1CC1, C5H10N2O4S

22
O=[N+]([O-])CNS(=O)(=O)CC1CC1 C5H10N2O4S
H -1.9886 2.4228 -0.8233
H -1.0835 -0.3049 1.1744
H -0.5426 3.3426 -1.3103
O 0.0661 2.0149 1.3450
S -1.0861 -0.1750 -1.1548
N -0.3255 1.2820 -1.2301
C 0.8567 -1.0510 0.5790
H 0.6520 1.2533 -1.4657
C -0.9060 2.4749 -0.7691
O -1.0745 3.8462 1.0984
C 1.5901 -2.1509 -0.1337
O -2.4804 0.1264 -1.0976
C 1.3688 -2.2404 1.3473
O -0.5228 -0.9575 -2.2029
H 1.0056 -2.7907 -0.7767
H -1.1189 -1.8844 0.3688
N -0.6038 2.7992 0.6968
H 0.6390 -2.9506 1.7066
H 2.2111 -2.0831 2.0023
H 1.3803 -0.1197 0.7380
H 2.5876 -1.9425 -0.4873
C -0.6249 -0.9113 0.3952

Rotational constants (GHz): 1.203, 0.615, 0.465

C#C[C@@H]1NC[C@@H](NO)C[C@H]1O, C7H12N2O2

23
C#C[C@@H]1NC[C@@H](NO)C[C@H]1O C7H12N2O2
C -0.5095 -0.0574 -1.3350
H -2.0912 1.0440 -0.6696
C -1.1231 0.2703 0.9635
H 0.3141 0.6153 4.3242
H -0.8081 1.1915 -4.8361
H 2.1805 -0.6919 0.7241
C 0.9780 -0.1630 -0.9708
H 0.0359 -1.3331 2.7422
H 0.7660 -1.7107 0.4686
H 0.7427 1.1763 1.4696
H 1.4032 0.8426 -1.0498
C -0.7268 0.8382 -3.8381
N 0.4833 -0.4202 2.7496
O 1.6512 -1.0666 -1.8227
C 1.1278 -0.6772 0.4465
H -1.6834 0.9171 1.6334
N -1.1464 0.8380 -0.3776
C -0.6584 0.4434 -2.7011
O -0.3281 0.3336 3.6702
H 1.5591 -0.7436 -2.7237
C 0.3259 0.1688 1.4259
H -1.5710 -0.7372 1.0013
H -0.9219 -1.0781 -1.2946

Rotational constants (GHz): 2.418, 0.633, 0.521

O=C(O)c1cc2c(nn1)CCC2, C8H8N2O2

20
O=C(O)c1cc2c(nn1)CCC2 C8H8N2O2
C -2.5349 0.7290 0.2914
O 4.1217 -1.1640 0.2801
H 3.4938 -1.6760 0.8217
C 3.3973 -0.2672 -0.3862
C -2.0740 -0.6487 0.7995
C 1.0386 0.5522 -0.7292
N 0.2799 -1.4266 1.1038
C -0.5953 -0.6120 0.5400
H -2.3052 -0.8337 1.8453
H -3.5627 0.7275 -0.0618
O 3.8705 0.5292 -1.1502
H -2.4599 1.4536 1.1022
C -1.5295 1.1084 -0.8154
H -2.5192 -1.4557 0.2132
H -1.3932 2.1822 -0.9246
N 1.5626 -1.2702 0.7643
H 1.4158 1.2904 -1.4220
C -0.2793 0.3975 -0.3855
H -1.8497 0.7170 -1.7840
C 1.9225 -0.3328 -0.1027

Rotational constants (GHz): 2.590, 0.583, 0.483

CCC[C@@]12C[C@@H](NC(C)=O)N[C@H](/N=C/[C@H]3CS3)[C@H]1[C@H](SC)C2, C16H27N3OS2

49
CCC[C@@]12C[C@@H](NC(C)=O)N[C@H](/N=C/[C@H]3CS3)[C@H]1[C@H](SC)C2 C16H27N3OS2
C 0.7903 -1.3630 2.5215
H 1.8450 -1.8911 -0.0748
C -2.8009 -3.8983 1.4735
H 1.7136 -0.7675 -5.4853
H -3.3134 -3.6851 0.5350
C 0.1088 -1.3164 1.1212
H 0.7768 3.4041 4.2482
H -0.8660 -3.6415 2.3719
C 1.7217 4.4915 -1.9599
C 0.2175 0.0591 2.7812
N 0.5682 -1.0550 -2.5491
O 1.2219 0.9043 -3.4656
H 1.2209 0.4939 0.9914
H 0.0426 2.9243 2.6994
C 0.5788 -0.5522 -1.1989
C -0.7159 0.9602 0.2985
S 1.2526 1.1391 3.7661
C 0.1944 0.2118 1.2495
H 0.4997 -2.1518 3.2112
H 0.3253 2.2198 -1.7602
H -1.8559 -1.3911 2.0332
H 0.1667 -1.9595 -2.7203
H 2.4557 5.2486 -1.7273
H -1.8519 -1.6273 0.2972
H 2.0645 3.6642 -2.5680
H 1.8775 -1.3214 2.4455
C 0.7750 -1.7140 -0.1959
C 0.7662 -0.8974 -4.9683
C -1.3167 -1.8760 1.2147
N -0.2875 2.3552 0.2354
H 0.3348 -2.6257 -0.6063
H 1.4359 0.1251 -1.1478
C 0.2277 2.6224 3.7286
H -0.8201 -3.8991 0.6450
H 0.0026 -0.3710 -5.5366
C 0.6930 4.1932 -0.9332
H 0.7009 4.7555 -0.0103
C 0.2083 2.8043 -0.8438
H -0.7793 0.0135 3.2181
C 0.8748 -0.2584 -3.6078
H 0.5187 -1.9554 -4.9254
H -0.9382 0.7072 -1.7406
H -0.7147 2.4488 4.2452
N -0.6848 0.1549 -0.9321
S 0.0802 5.1139 -2.3850
C -1.3681 -3.3840 1.4375
H -1.7463 0.9795 0.6612
H -3.3655 -3.4182 2.2734
H -2.8354 -4.9742 1.6389

Rotational constants (GHz): 0.256, 0.173, 0.117